## Acidities (calculated, gas phase, 298.15 K, ±0.03 eV)

### [N-]=[N+]=NC(=O)C1CCCC(Cc2ccccc2)C1

{"ion_formed": "[N-]=[N+]=NC(=O)[C-]1CCCC(Cc2ccccc2)C1", "atom": "C", "deprotonation_enthalpy_ev": 15.376}

### [N-]=[N+]=NC(=O)C1CCCC([N+](=O)[O-])C1

{"ion_formed": "[N-]=[N+]=NC(=O)[C-]1CCCC([N+](=O)[O-])C1", "atom": "C", "deprotonation_enthalpy_ev": 14.978}
{"ion_formed": "[N-]=[N+]=NC(=O)C1CCC[C-]([N+](=O)[O-])C1", "atom": "C", "deprotonation_enthalpy_ev": 15.205}

### [N-]=[N+]=NC(=O)C1CCCCC1

{"ion_formed": "[N-]=[N+]=NC(=O)[C-]1CCCCC1", "atom": "C", "deprotonation_enthalpy_ev": 15.464}